Vibrations of Clc1ccc(/C=C\c2cccc(C3CC3)c2)cc1, C17H15Cl, computed (isolated molecules, harmonic)

Harmonic vibrations (cm^-1): 21, 25, 51, 68, 84, 131, 153, 164, 225, 241, 309, 317, 350, 374, 388, 416, 445, 463, 518, 524, 543, 602, 626, 640, 695, 709, 723, 754, 759, 792, 806, 822, 832, 842, 861, 899, 904, 929, 938, 962, 971, 985, 987, 991, 1015, 1034, 1052, 1078, 1087, 1107, 1118, 1121, 1132, 1160, 1186, 1195, 1197, 1207, 1226, 1244, 1263, 1298, 1312, 1330, 1348, 1415, 1424, 1442, 1472, 1476, 1508, 1526, 1533, 1608, 1626, 1641, 1654, 1680, 3139, 3144, 3146, 3163, 3169, 3173, 3180, 3180, 3181, 3193, 3199, 3211, 3213, 3227, 3241
Zero-point energy: 167.7 kcal/mol
Entropy at 298.15 K (vibrations below 60 cm^-1 counted as 60): 524.9 J/(mol K)
Rotational constants (GHz): 0.559, 0.264, 0.209